Computed reaction enthalpies from bond strengths (gas phase, 298.15 K, bond dissociation enthalpies in kJ/mol, ±2 kJ/mol)

CC#CCC(OC(C)=O)OC(F)(F)F + O -> CO + C#CCC(OC(C)=O)OC(F)(F)F
Broken: C-C in CC#CCC(OC(C)=O)OC(F)(F)F 529.2, O-H in O 496.4
Formed: C-O in CO 384.1, C-H in C#CCC(OC(C)=O)OC(F)(F)F 559.9
ΔH = 1025.6 - 944.0 = 81.6 kJ/mol

CC(C)C1CCCCC1O + BrBr -> CC(Br)C1CCCCC1O + CBr
Broken: C-C in CC(C)C1CCCCC1O 365.7, Br-Br in BrBr 192.5
Formed: C-Br in CC(Br)C1CCCCC1O 303.1, C-Br in CBr 293.5
ΔH = 558.2 - 596.6 = -38.4 kJ/mol